## Computed bond lengths and angles of CO[C@H]1C[C@@]1(C[Si](C)(C)C)NCc1ccc(N)cn1 (isolated molecules, atoms numbered as in the SMILES, hydrogens last)

bond	length (Å)
C1-O2	1.413
O2-C3	1.391
C3-C4	1.510
C4-C5	1.527
C5-C6	1.512
C6-Si7	1.888
Si7-C8	1.867
Si7-C9	1.869
Si7-C10	1.875
C5-N11	1.439
N11-C12	1.458
C12-C13	1.509
C13:C14	1.391
C14:C15	1.388
C15:C16	1.391
C16-N17	1.396
C16:C18	1.398
C18:N19	1.329
C5-C3	1.491
N19:C13	1.339

angle	value (degrees)
C1-O2-C3	111.9
O2-C3-C4	118.1
O2-C3-C5	116.4
C4-C3-C5	61.2
C3-C4-C5	58.8
C4-C5-C6	118.5
C4-C5-N11	120.8
C4-C5-C3	60.0
C6-C5-N11	113.9
C6-C5-C3	117.3
N11-C5-C3	115.8
C5-C6-Si7	113.4
C6-Si7-C8	109.5
C6-Si7-C9	111.8